Calculated conformers of C=Cc1c(F)cc(P(C)C)cc1COc1ccccc1 (gas phase, atoms numbered as in the SMILES, hydrogens last, from a machine-learned potential, ±0.1 kcal/mol)

{"conformer": "1", "shape": "C1-C2-C3-C4 -147°; C6-C7-P8-C9 -123°; C11-C12-C13-O14 -19°; C12-C13-O14-C15 -71°; C13-O14-C15-C16 176°", "relative_energy_kcal_per_mol": 0.00}
{"conformer": "2", "shape": "C1-C2-C3-C4 144°; C6-C7-P8-C9 -171°; C11-C12-C13-O14 -92°; C12-C13-O14-C15 -178°; C13-O14-C15-C16 -2°", "relative_energy_kcal_per_mol": 0.42}
{"conformer": "3", "shape": "C1-C2-C3-C4 -144°; C6-C7-P8-C9 -54°; C11-C12-C13-O14 -26°; C12-C13-O14-C15 -73°; C13-O14-C15-C16 -2°", "relative_energy_kcal_per_mol": 0.66}
{"conformer": "4", "shape": "C1-C2-C3-C4 -24°; C6-C7-P8-C9 -52°; C11-C12-C13-O14 -107°; C12-C13-O14-C15 -179°; C13-O14-C15-C16 -1°", "relative_energy_kcal_per_mol": 0.78}
{"conformer": "5", "shape": "C1-C2-C3-C4 25°; C6-C7-P8-C9 39°; C11-C12-C13-O14 106°; C12-C13-O14-C15 179°; C13-O14-C15-C16 180°", "relative_energy_kcal_per_mol": 1.04}